Bond dissociation enthalpy by substituent (computed, isolated molecules, 298.15 K, ±0.6 kcal/mol)

substituent: molecule; product; bond dissociation enthalpy (kcal/mol)
aminomethyl: NCc1ccc2cc(Cl)oc2c1; NCc1c[c]c2cc(Cl)oc2c1 + [H]; 113.4
methylthio: CSc1ccc2cc(Cl)oc2c1; CSc1c[c]c2cc(Cl)oc2c1 + [H]; 113.6
acetamido: CC(=O)Nc1ccc2cc(Cl)oc2c1; CC(=O)Nc1c[c]c2cc(Cl)oc2c1 + [H]; 113.8
formyl: O=Cc1ccc2cc(Cl)oc2c1; O=Cc1c[c]c2cc(Cl)oc2c1 + [H]; 113.9
ethynyl: C#Cc1ccc2cc(Cl)oc2c1; C#Cc1c[c]c2cc(Cl)oc2c1 + [H]; 113.9
chloro: Clc1ccc2cc(Cl)oc2c1; Clc1c[c]c2cc(Cl)oc2c1 + [H]; 113.9
acetoxy: CC(=O)Oc1ccc2cc(Cl)oc2c1; CC(=O)Oc1c[c]c2cc(Cl)oc2c1 + [H]; 114.0
trifluoromethyl: FC(F)(F)c1ccc2cc(Cl)oc2c1; FC(F)(F)c1c[c]c2cc(Cl)oc2c1 + [H]; 114.3

H: CS(=O)(=O)c1cccnc1; CS(=O)(=O)c1c[c]cnc1 + [H]; 113.8
4-chlorophenyl: CS(=O)(=O)c1cccnc1-c1ccc(Cl)cc1; CS(=O)(=O)c1c[c]cnc1-c1ccc(Cl)cc1 + [H]; 114.1
ethynyl: C#Cc1ncccc1S(C)(=O)=O; C#Cc1nc[c]cc1S(C)(=O)=O + [H]; 114.1
vinyl: C=Cc1ncccc1S(C)(=O)=O; C=Cc1nc[c]cc1S(C)(=O)=O + [H]; 114.2
trifluoromethyl: CS(=O)(=O)c1cccnc1C(F)(F)F; CS(=O)(=O)c1c[c]cnc1C(F)(F)F + [H]; 114.3
phosphono: CS(=O)(=O)c1cccnc1P(=O)(O)O; CS(=O)(=O)c1c[c]cnc1P(=O)(O)O + [H]; 114.5
bromo: CS(=O)(=O)c1cccnc1Br; CS(=O)(=O)c1c[c]cnc1Br + [H]; 114.6
dimethoxyphosphoryloxy: COP(=O)(OC)Oc1ncccc1S(C)(=O)=O; COP(=O)(OC)Oc1nc[c]cc1S(C)(=O)=O + [H]; 115.3